Geometry (calculated, isolated molecules, Å, at the energy minimum):

19
C7H11F
C 0.522 -0.834 0.085
H -1.331 2.736 -1.228
H 0.687 -0.188 -1.982
C -0.584 1.545 0.346
H -0.462 -2.686 0.604
C -0.672 1.028 1.531
C 0.441 -2.134 0.875
H 1.298 -2.776 0.670
H 1.418 -0.288 0.394
H 0.406 -1.941 1.947
C 0.606 -1.114 -1.412
C -0.477 2.702 -0.550
H -0.721 1.169 2.594
H -1.624 -0.415 0.114
H -0.291 -1.638 -1.750
C -0.673 0.045 0.392
H 0.436 2.642 -1.143
H 1.467 -1.738 -1.651
F -0.447 3.887 0.163
SMILES: CC(C)[C@H]1C=C1CF

28
C13H12ClNS
C -1.132 0.793 0.155
C -4.029 3.528 1.556
C -1.379 1.976 -0.539
C 4.617 -2.154 -0.395
H 0.355 0.229 -1.261
H -1.249 -1.999 0.132
H -1.654 -0.382 1.879
N -4.827 4.274 1.941
S 1.201 -0.303 0.921
C -0.524 -2.149 -1.832
H 1.919 -2.165 -0.468
C 3.664 -1.187 0.208
C -3.043 2.600 1.081
H 4.081 -0.347 0.748
C 2.342 -1.340 0.097
C -1.848 0.526 1.324
H -3.353 1.215 2.692
H 5.314 -2.555 0.336
C -2.799 1.421 1.788
Cl 5.631 -1.346 -1.639
H 4.101 -2.972 -0.889
H -0.955 -3.122 -2.013
H -2.524 3.793 -0.626
C -2.330 2.878 -0.085
C -0.107 -0.182 -0.364
C -0.687 -1.527 -0.665
H -0.825 2.191 -1.442
H 0.039 -1.693 -2.637
SMILES: C=C[C@H](S/C=C/CCl)c1ccc(C#N)cc1

28
C13H12ClNS
C -1.108 0.284 -0.398
C -3.247 -0.840 -0.448
H 2.289 -0.832 3.057
C 0.803 -0.149 -1.949
C -3.880 0.355 -0.098
C 3.357 -0.889 2.866
C -1.749 1.469 -0.042
H -1.166 2.365 0.119
Cl 4.135 0.412 3.827
C 3.671 -0.712 1.425
C -1.869 -0.870 -0.594
H 4.717 -0.615 1.163
C -3.128 1.512 0.107
H 0.794 1.246 -0.342
C 0.389 0.260 -0.572
H 3.748 -1.823 3.259
H 1.904 0.248 -3.700
H 2.036 1.510 -2.355
H -3.624 2.431 0.380
S 1.043 -0.906 0.688
N -6.457 0.418 0.172
C 1.627 0.572 -2.708
H -3.836 -1.732 -0.600
H -1.381 -1.799 -0.855
H 0.404 -1.089 -2.312
H 3.072 -0.545 -0.586
C -5.306 0.390 0.052
C 2.761 -0.673 0.444
SMILES: C=C[C@H](S/C=C\CCl)c1ccc(C#N)cc1

23
C7H13FO2
H 0.118 -1.536 -2.137
H 0.538 -3.800 0.485
C -0.166 1.847 0.470
C 0.898 2.876 0.180
H -0.349 1.822 1.551
C -0.777 -0.590 0.359
H -1.471 -2.220 -1.862
H 0.412 0.503 -1.071
H -1.552 3.083 -0.057
O -1.356 2.159 -0.231
F 0.389 4.127 0.534
C -0.326 -1.956 -0.076
C 0.184 -2.828 0.801
H 1.799 2.696 0.760
H -1.712 -0.317 -0.131
C -0.430 -2.266 -1.539
H 1.643 -0.750 0.637
C 0.270 0.466 0.016
H 1.125 2.906 -0.885
H -0.935 -0.571 1.439
H -0.039 -3.256 -1.764
O 1.503 0.203 0.664
H 0.233 -2.596 1.856
SMILES: C=C(C)C[C@H](O)[C@H](O)CF

23
C7H13FO2
C 0.635 1.111 0.411
C -0.510 -1.855 -1.810
C -0.749 -0.996 0.589
H 0.238 1.234 -0.602
C 0.634 -0.367 0.775
H -0.678 -2.024 0.949
H 1.364 -0.882 0.147
H 0.547 0.042 2.651
C -1.241 -0.982 -0.832
O 1.085 -0.542 2.107
H -0.975 -1.819 -2.793
H -1.451 -0.464 1.231
H -0.499 -2.891 -1.467
H -0.091 2.705 1.243
C 2.024 1.693 0.473
C -2.281 -0.230 -1.199
H -2.638 -0.226 -2.220
O -0.212 1.758 1.350
F 1.932 3.063 0.223
H 0.532 -1.547 -1.918
H 2.460 1.565 1.461
H 2.670 1.257 -0.287
H -2.797 0.395 -0.483
SMILES: C=C(C)C[C@H](O)[C@@H](O)CF

22
C6H11NO4
C 0.670 1.517 -1.789
O -1.711 -2.705 1.459
N 0.868 0.317 0.372
H -0.813 2.915 -1.053
O -1.305 -0.570 1.967
O 1.921 -1.391 -0.680
H 1.200 2.253 -2.396
H -1.321 1.229 -0.981
C 0.484 -1.980 1.120
H 1.428 2.279 0.083
C 1.147 -0.983 0.166
C -0.770 1.958 -1.575
H 0.504 -2.954 0.643
H 0.704 0.572 -2.333
C -0.907 -1.638 1.557
H 2.467 1.074 -0.684
H -2.921 -1.444 2.149
H 0.153 0.547 1.043
C 1.434 1.347 -0.482
H 1.097 -2.028 2.022
H -1.292 2.072 -2.523
O -3.036 -2.388 1.914
SMILES: CCCNC(=O)CC(=O)OO